Reaction enthalpies from bond strengths (computed, gas phase, 298.15 K, bond dissociation enthalpies in kJ/mol, ±1.9 kJ/mol)

CC(C#N)C1CO1 + hydrogen bromide, Br → CC(Br)C1CO1 + hydrogen cyanide, C#N: ΔH 35 kJ/mol
  broken: C-C in CC(C#N)C1CO1 485, Br-H in hydrogen bromide, Br 365
  formed: C-Br in CC(Br)C1CO1 287, C-H in hydrogen cyanide, C#N 528

CC(C#N)CBr + methane, C → ethane, CC + N#CCCBr: ΔH 17 kJ/mol
  broken: C-C in CC(C#N)CBr 343, C-H in methane, C 438
  formed: C-C in ethane, CC 377, C-H in N#CCCBr 387

CC(C#N)CC(=O)O + water, O → CC(O)CC(=O)O + hydrogen cyanide, C#N: ΔH 56 kJ/mol
  broken: C-C in CC(C#N)CC(=O)O 497, O-H in water, O 496
  formed: C-O in CC(O)CC(=O)O 409, C-H in hydrogen cyanide, C#N 528